Bond lengths and angles (calculated, gas phase, atoms numbered as in the SMILES, hydrogens last)

CO[C@@](O)(CBr)c1ccc([N+](=O)[O-])cc1

bond     length (Å)
C1-O2    1.422
O2-C3    1.401
C3-O4    1.395
C3-C5    1.526
C5-Br6   1.942
C3-C7    1.521
C7:C8    1.393
C8:C9    1.389
C9:C10   1.385
C10-N11  1.469
N11=O12  1.222
N11-O13  1.222
C10:C14  1.386
C14:C15  1.387
C15:C7   1.395

angle       value (degrees)
C1-O2-C3    114.4
O2-C3-O4    112.4
O2-C3-C5    105.8
O2-C3-C7    111.7
O4-C3-C5    111.6
O4-C3-C7    107.8
C5-C3-C7    107.5
C3-C5-Br6   111.5
C3-C7-C8    121.2
C3-C7-C15   118.8
C8-C7-C15   119.9
C7-C8-C9    120.2
C8-C9-C10   118.6
C9-C10-N11  118.8

CO[C@@](O)(CBr)c1ccccc1

bond     length (Å)
C1-O2    1.421
O2-C3    1.403
C3-O4    1.397
C3-C5    1.525
C5-Br6   1.945
C3-C7    1.520
C7:C8    1.392
C8:C9    1.391
C9:C10   1.390
C10:C11  1.391
C11:C12  1.389
C12:C7   1.394

angle       value (degrees)
C1-O2-C3    114.4
O2-C3-O4    112.1
O2-C3-C5    105.6
O2-C3-C7    111.9
O4-C3-C5    111.5
O4-C3-C7    108.1
C5-C3-C7    107.5
C3-C5-Br6   111.7
C3-C7-C8    121.4
C3-C7-C12   119.0
C8-C7-C12   119.6
C7-C8-C9    120.0
C8-C9-C10   120.3
C9-C10-C11  119.8

CO[C@@](O)(CC#N)C(C)(C)C

bond    length (Å)
C1-O2   1.421
O2-C3   1.401
C3-O4   1.412
C3-C5   1.541
C5-C6   1.459
C6#N7   1.156
C3-C8   1.552
C8-C9   1.533
C8-C10  1.529
C8-C11  1.529

angle      value (degrees)
C1-O2-C3   116.1
O2-C3-O4   110.9
O2-C3-C5   111.9
O2-C3-C8   106.0
O4-C3-C5   101.9
O4-C3-C8   111.3
C5-C3-C8   115.0
C3-C5-C6   114.7
C5-C6-N7   177.9
C3-C8-C9   108.7
C3-C8-C10  111.2
C3-C8-C11  110.6
C9-C8-C10  108.3
C9-C8-C11  108.7

CO[C@@](O)(CC#N)C[C@@H]1CO1

bond     length (Å)
C1-O2    1.419
O2-C3    1.410
C3-O4    1.396
C3-C5    1.535
C5-C6    1.460
C6#N7    1.156
C3-C8    1.526
C8-C9    1.502
C9-C10   1.461
C10-O11  1.433
O11-C9   1.443

angle       value (degrees)
C1-O2-C3    115.5
O2-C3-O4    112.3
O2-C3-C5    109.8
O2-C3-C8    105.2
O4-C3-C5    105.9
O4-C3-C8    111.6
C5-C3-C8    112.3
C3-C5-C6    112.3
C5-C6-N7    178.4
C3-C8-C9    111.3
C8-C9-C10   121.2
C8-C9-O11   115.0
C10-C9-O11  59.2
C9-C10-O11  59.8

CO[C@@](O)(CC#N)C[C@H]1CO1

bond     length (Å)
C1-O2    1.419
O2-C3    1.407
C3-O4    1.400
C3-C5    1.535
C5-C6    1.461
C6#N7    1.156
C3-C8    1.524
C8-C9    1.498
C9-C10   1.460
C10-O11  1.430
O11-C9   1.435

angle       value (degrees)
C1-O2-C3    115.5
O2-C3-O4    111.8
O2-C3-C5    104.3
O2-C3-C8    112.7
O4-C3-C5    111.3
O4-C3-C8    105.7
C5-C3-C8    111.2
C3-C5-C6    109.9
C5-C6-N7    175.8
C3-C8-C9    112.7
C8-C9-C10   121.2
C8-C9-O11   115.7
C10-C9-O11  59.2
C9-C10-O11  59.5

CO[C@@](O)(CC#N)CN(C)C

bond    length (Å)
C1-O2   1.419
O2-C3   1.408
C3-O4   1.392
C3-C5   1.533
C5-C6   1.461
C6#N7   1.156
C3-C8   1.532
C8-N9   1.458
N9-C10  1.460
N9-C11  1.456

angle       value (degrees)
C1-O2-C3    115.3
O2-C3-O4    112.2
O2-C3-C5    111.5
O2-C3-C8    106.1
O4-C3-C5    105.7
O4-C3-C8    109.3
C5-C3-C8    112.1
C3-C5-C6    112.4
C5-C6-N7    179.4
C3-C8-N9    110.0
C8-N9-C10   112.2
C8-N9-C11   111.5
C10-N9-C11  110.0